**Heats of reaction (calculated, gas phase, 298.15 K, machine-learned potential, ±3 kJ/mol)**

| reaction | reaction enthalpy (kJ/mol) |
| --- | --- |
| NC(=O)C1CNNC1 + chlorine, ClCl -> NC(=O)C1CNNC1Cl + hydrogen chloride, Cl | -136 |